Calculated bonds broken and formed (gas phase, 298.15 K, bond dissociation enthalpies in kJ/mol, ±2 kJ/mol)

N#CCC(=O)C=CCC=O + O -> N#CCC(=O)C=CC(O)C=O + [H][H]: ΔH 79.1 kJ/mol
  broken: C-H in N#CCC(=O)C=CCC=O 339.5, O-H in O 496.4
  formed: C-O in N#CCC(=O)C=CC(O)C=O 321.4, H-H in [H][H] 435.4